# Electron affinities of radicals, calculated (gas phase, 298.15 K, ±2 kJ/mol)

radical,anion,electron affinity (kJ/mol)
[CH2]C(=O)OCC(O)C[N+](=O)[O-],[CH2-]C(=O)OCC(O)C[N+](=O)[O-],254
CC(=O)OCC([O])C[N+](=O)[O-],CC(=O)OCC([O-])C[N+](=O)[O-],298